Computed proton affinities (gas phase, 298.15 K, ±0.6 kcal/mol):

Cc1ccc2c(C)snc2c1:

ion formed,atom,proton affinity (kcal/mol)
Cc1ccc2c(C)s[nH+]c2c1,N,224.8

Cc1ccc2c(Cl)nc(N(C)CCl)nc2c1:

ion formed,atom,proton affinity (kcal/mol)
Cc1ccc2c(Cl)nc(N(C)CCl)[nH+]c2c1,N,226.8
Cc1ccc2c(Cl)[nH+]c(N(C)CCl)nc2c1,N,218.9
Cc1ccc2c(Cl)nc([NH+](C)CCl)nc2c1,N,212.2

Cc1ccc2c(c1)C([Si](C)(C)COCCCCO)C2:

ion formed,atom,proton affinity (kcal/mol)
Cc1ccc2c(c1)C([Si](C)(C)C[OH+]CCCCO)C2,O,223.0

Cc1ccc2c(c1)CN(C(F)F)CC2:

ion formed,atom,proton affinity (kcal/mol)
Cc1ccc2c(c1)C[NH+](C(F)F)CC2,N,214.3